**Bond dissociation enthalpies (computed, isolated molecules, 298.15 K, some bonds left out, machine-learned potential, ±0.5 kcal/mol)**

COC(=O)CNC(=O)C(CC(C)C)[N+](=O)[O-]

bond  radicals formed                                                  bond dissociation enthalpy (kcal/mol)
N-H   COC(=O)C[N]C(=O)C(CC(C)C)[N+](=O)[O-] + hydrogen atom ([H])      111.8
C-O   methoxy radical (C[O]) + CC(C)CC(C(=O)NC[C]=O)[N+](=O)[O-]       102.2
C-H   [CH2]C(C)CC(C(=O)NCC(=O)OC)[N+](=O)[O-] + hydrogen atom ([H])    101.9
C-H   COC(=O)CNC(=O)C([CH]C(C)C)[N+](=O)[O-] + hydrogen atom ([H])     100.6
C-H   [CH2]OC(=O)CNC(=O)C(CC(C)C)[N+](=O)[O-] + hydrogen atom ([H])    100.1
C-N   COC(=O)C[NH] + CC(C)CC([C]=O)[N+](=O)[O-]                        99.9
C-H   COC(=O)CNC(=O)C(C[C](C)C)[N+](=O)[O-] + hydrogen atom ([H])      96.3
C-N   [CH2]C(=O)OC + CC(C)CC(C([NH])=O)[N+](=O)[O-]                    94.6
C-H   COC(=O)CNC(=O)[C](CC(C)C)[N+](=O)[O-] + hydrogen atom ([H])      93.7
C-C   [CH2]C(C(=O)NCC(=O)OC)[N+](=O)[O-] + isopropyl radical (C[CH]C)  90.2
C-O   methyl radical ([CH3]) + CC(C)CC(C(=O)NCC([O])=O)[N+](=O)[O-]    89.3
C-C   C[CH]CC(C(=O)NCC(=O)OC)[N+](=O)[O-] + methyl radical ([CH3])     88.9
C-C   COC(=O)CNC(=O)[CH][N+](=O)[O-] + [CH2]C(C)C                      88.1
C-C   CO[C]=O + [CH2]NC(=O)C(CC(C)C)[N+](=O)[O-]                       86.7
C-H   COC(=O)[CH]NC(=O)C(CC(C)C)[N+](=O)[O-] + hydrogen atom ([H])     85.4
C-C   COC(=O)CN[C]=O + CC(C)C[CH][N+](=O)[O-]                          83.0

O=CC1C=CC2=CC=CC21

bond  radicals formed                               bond dissociation enthalpy (kcal/mol)
C-H   O=CC1C=CC2=CC=[C]C21 + hydrogen atom ([H])    115.8
C-H   O=CC1C=CC2=[C]C=CC21 + hydrogen atom ([H])    115.7
C-H   O=CC1C=CC2=C[C]=CC21 + hydrogen atom ([H])    114.9
C-H   O=CC1C=[C]C2=CC=CC21 + hydrogen atom ([H])    114.9
C-H   O=CC1[C]=CC2=CC=CC21 + hydrogen atom ([H])    114.7
C-H   O=[C]C1C=CC2=CC=CC21 + hydrogen atom ([H])    90.0
C-H   O=CC1C=CC2=CC=C[C]21 + hydrogen atom ([H])    73.9
C-H   O=C[C]1C=CC2=CC=CC12 + hydrogen atom ([H])    73.7
C-C   formyl radical ([CH]=O) + [CH]1C=CC2=CC=CC12  64.3

C=Cc1c[nH]c(C(F)(F)F)n1

bond  radicals formed                                   bond dissociation enthalpy (kcal/mol)
C-C   vinyl radical ([CH]=C) + FC(F)(F)c1n[c]c[nH]1     123.3
C-H   C=Cc1[c][nH]c(C(F)(F)F)n1 + hydrogen atom ([H])   121.0
C-F   C=Cc1c[nH]c([C](F)F)n1 + fluorine atom ([F])      119.6
C-H   [CH]=Cc1c[nH]c(C(F)(F)F)n1 + hydrogen atom ([H])  112.2
C-C   C=Cc1c[nH][c]n1 + F[C](F)F                        111.8
C-H   C=[C]c1c[nH]c(C(F)(F)F)n1 + hydrogen atom ([H])   107.8
N-H   C=CC1=C[N]C(C(F)(F)F)=N1 + hydrogen atom ([H])    92.9

CCS(=O)(=O)NCCO

bond  radicals formed                               bond dissociation enthalpy (kcal/mol)
O-H   CCS(=O)(=O)NCC[O] + hydrogen atom ([H])       105.6
C-H   [CH2]CS(=O)(=O)NCCO + hydrogen atom ([H])     101.7
C-H   C[CH]S(=O)(=O)NCCO + hydrogen atom ([H])      100.1
N-H   CCS(=O)(=O)[N]CCO + hydrogen atom ([H])       99.6
C-O   [CH2]CNS(=O)(=O)CC + hydroxyl radical ([OH])  96.2
C-H   CCS(=O)(=O)N[CH]CO + hydrogen atom ([H])      94.6
C-C   methyl radical ([CH3]) + [CH2]S(=O)(=O)NCCO   93.1
C-H   CCS(=O)(=O)NC[CH]O + hydrogen atom ([H])      92.6
C-N   CCS([NH])(=O)=O + [CH2]CO                     90.0
C-C   [CH2]NS(=O)(=O)CC + [CH2]O                    83.6
C-S   ethyl radical ([CH2]C) + O=[S](=O)NCCO        74.6
N-S   CC[S](=O)=O + [NH]CCO                         74.5

CNS(=O)(=O)CC(C)(C)C

bond  radicals formed                                   bond dissociation enthalpy (kcal/mol)
C-H   [CH2]C(C)(C)CS(=O)(=O)NC + hydrogen atom ([H])    102.9
N-H   C[N]S(=O)(=O)CC(C)(C)C + hydrogen atom ([H])      99.4
C-H   CNS(=O)(=O)[CH]C(C)(C)C + hydrogen atom ([H])     99.1
C-H   [CH2]NS(=O)(=O)CC(C)(C)C + hydrogen atom ([H])    95.3
C-C   [CH2]S(=O)(=O)NC + tert-butyl radical (C[C](C)C)  88.3
C-N   methyl radical ([CH3]) + CC(C)(C)CS([NH])(=O)=O   87.1
C-C   CNS(=O)(=O)C[C](C)C + methyl radical ([CH3])      84.2
C-S   CN[S](=O)=O + [CH2]C(C)(C)C                       73.3
N-S   C[NH] + CC(C)(C)C[S](=O)=O                        73.2

C#CC(C)CC#N

bond  radicals formed                        bond dissociation enthalpy (kcal/mol)
C-H   [C]#CC(C)CC#N + hydrogen atom ([H])    133.6
C-C   [C]#C + C[CH]CC#N                      124.0
C-C   C#CC([CH2])C + [C]#N                   121.8
C-H   C#CC([CH2])CC#N + hydrogen atom ([H])  103.1
C-H   C#CC(C)[CH]C#N + hydrogen atom ([H])   94.5
C-H   C#C[C](C)CC#N + hydrogen atom ([H])    88.1
C-C   C#C[CH]CC#N + methyl radical ([CH3])   80.3
C-C   C#C[CH]C + [CH2]C#N                    71.0

CC#CC#CCc1ccc(Cl)cc1

bond  radicals formed                                 bond dissociation enthalpy (kcal/mol)
C-C   [C]#CC + [C]#CCc1ccc(Cl)cc1                     162.6
C-C   methyl radical ([CH3]) + [C]#CC#CCc1ccc(Cl)cc1  124.3
C-H   CC#CC#CCc1c[c]c(Cl)cc1 + hydrogen atom ([H])    114.4
C-H   CC#CC#CCc1[c]cc(Cl)cc1 + hydrogen atom ([H])    113.1
C-C   [C]#CC#CC + [CH2]c1ccc(Cl)cc1                   109.1
C-Cl  CC#CC#CCc1cc[c]cc1 + chlorine atom ([Cl])       97.0
C-H   [CH2]C#CC#CCc1ccc(Cl)cc1 + hydrogen atom ([H])  88.4
C-C   [CH2]C#CC#CC + Clc1cc[c]cc1                     88.1
C-H   CC#CC#C[CH]c1ccc(Cl)cc1 + hydrogen atom ([H])   76.2